Computed geometry (gas phase, Å, at the energy minimum):

26
C10H14ClN
C -2.116 -2.723 0.542
H 0.751 2.274 -1.486
C -0.209 -1.935 -0.705
Cl 2.785 0.431 -0.570
C -2.785 -1.537 0.252
H -0.565 1.929 -0.368
N 2.542 1.890 2.225
C 1.279 1.065 0.195
C -2.163 -0.558 -0.512
H 3.408 1.517 1.859
C -0.828 -2.920 0.060
H 0.661 -0.062 -2.328
H 2.086 3.015 0.542
H -2.691 0.360 -0.741
H 0.885 0.224 0.765
H 2.139 1.172 2.813
H 0.796 -2.090 -1.075
C -0.868 -0.743 -1.000
H -2.599 -3.487 1.135
C 0.296 1.488 -0.879
H -0.304 -3.840 0.276
H 0.711 2.590 1.551
C 1.645 2.209 1.131
H -0.879 0.761 -2.516
C -0.187 0.349 -1.780
H -3.790 -1.379 0.616

Structure: NC[C@H](Cl)CCc1ccccc1